## Effects of one substituent, computed (isolated molecules, 298.15 K, from a machine-learned potential, ±2 kJ/mol)

### Bond dissociation enthalpy

{"substituent": "carboxy", "molecule": "NC(C(=O)O)C(=O)NCC(=O)O", "product": "NC(C(=O)O)C(=O)[N]CC(=O)O + [H]", "bond_dissociation_enthalpy_kj_per_mol": 470.3}
{"substituent": "4-pyridyl", "molecule": "NC(C(=O)NCC(=O)O)c1ccncc1", "product": "NC(C(=O)[N]CC(=O)O)c1ccncc1 + [H]", "bond_dissociation_enthalpy_kj_per_mol": 464.1}
{"substituent": "hydroxy", "molecule": "NC(O)C(=O)NCC(=O)O", "product": "NC(O)C(=O)[N]CC(=O)O + [H]", "bond_dissociation_enthalpy_kj_per_mol": 466.8}
{"substituent": "formyl", "molecule": "NC(C=O)C(=O)NCC(=O)O", "product": "NC(C=O)C(=O)[N]CC(=O)O + [H]", "bond_dissociation_enthalpy_kj_per_mol": 473.8}
{"substituent": "bromo", "molecule": "NC(Br)C(=O)NCC(=O)O", "product": "NC(Br)C(=O)[N]CC(=O)O + [H]", "bond_dissociation_enthalpy_kj_per_mol": 465.9}
{"substituent": "ethyl", "molecule": "CCC(N)C(=O)NCC(=O)O", "product": "CCC(N)C(=O)[N]CC(=O)O + [H]", "bond_dissociation_enthalpy_kj_per_mol": 460.8}
{"substituent": "H", "molecule": "NCC(=O)NCC(=O)O", "product": "NCC(=O)[N]CC(=O)O + [H]", "bond_dissociation_enthalpy_kj_per_mol": 462.1}
{"substituent": "hydroxymethyl", "molecule": "NC(CO)C(=O)NCC(=O)O", "product": "NC(CO)C(=O)[N]CC(=O)O + [H]", "bond_dissociation_enthalpy_kj_per_mol": 464.5}
{"substituent": "fluoro", "molecule": "NC(F)C(=O)NCC(=O)O", "product": "NC(F)C(=O)[N]CC(=O)O + [H]", "bond_dissociation_enthalpy_kj_per_mol": 458.0}
{"substituent": "carbamoyl", "molecule": "NC(=O)C(N)C(=O)NCC(=O)O", "product": "NC(=O)C(N)C(=O)[N]CC(=O)O + [H]", "bond_dissociation_enthalpy_kj_per_mol": 467.8}
{"substituent": "amino", "molecule": "NC(N)C(=O)NCC(=O)O", "product": "NC(N)C(=O)[N]CC(=O)O + [H]", "bond_dissociation_enthalpy_kj_per_mol": 474.1}
{"substituent": "benzyl", "molecule": "NC(Cc1ccccc1)C(=O)NCC(=O)O", "product": "NC(Cc1ccccc1)C(=O)[N]CC(=O)O + [H]", "bond_dissociation_enthalpy_kj_per_mol": 463.8}
{"substituent": "tert-butyl", "molecule": "CC(C)(C)C(N)C(=O)NCC(=O)O", "product": "CC(C)(C)C(N)C(=O)[N]CC(=O)O + [H]", "bond_dissociation_enthalpy_kj_per_mol": 465.5}
{"substituent": "cyclopropyl", "molecule": "NC(C(=O)NCC(=O)O)C1CC1", "product": "NC(C(=O)[N]CC(=O)O)C1CC1 + [H]", "bond_dissociation_enthalpy_kj_per_mol": 464.2}
{"substituent": "phenyl", "molecule": "NC(C(=O)NCC(=O)O)c1ccccc1", "product": "NC(C(=O)[N]CC(=O)O)c1ccccc1 + [H]", "bond_dissociation_enthalpy_kj_per_mol": 462.5}
{"substituent": "vinyl", "molecule": "C=CC(N)C(=O)NCC(=O)O", "product": "C=CC(N)C(=O)[N]CC(=O)O + [H]", "bond_dissociation_enthalpy_kj_per_mol": 460.5}
{"substituent": "methylthio", "molecule": "CSC(N)C(=O)NCC(=O)O", "product": "CSC(N)C(=O)[N]CC(=O)O + [H]", "bond_dissociation_enthalpy_kj_per_mol": 460.3}
{"substituent": "methoxycarbonyl", "molecule": "COC(=O)C(N)C(=O)NCC(=O)O", "product": "COC(=O)C(N)C(=O)[N]CC(=O)O + [H]", "bond_dissociation_enthalpy_kj_per_mol": 469.1}
{"substituent": "methoxy", "molecule": "COC(N)C(=O)NCC(=O)O", "product": "COC(N)C(=O)[N]CC(=O)O + [H]", "bond_dissociation_enthalpy_kj_per_mol": 467.3}
{"substituent": "methylsulfonyl", "molecule": "CS(=O)(=O)C(N)C(=O)NCC(=O)O", "product": "CS(=O)(=O)C(N)C(=O)[N]CC(=O)O + [H]", "bond_dissociation_enthalpy_kj_per_mol": 479.5}
{"substituent": "methoxymethyl", "molecule": "COCC(N)C(=O)NCC(=O)O", "product": "COCC(N)C(=O)[N]CC(=O)O + [H]", "bond_dissociation_enthalpy_kj_per_mol": 470.1}
{"substituent": "dimethylamino", "molecule": "CN(C)C(N)C(=O)NCC(=O)O", "product": "CN(C)C(N)C(=O)[N]CC(=O)O + [H]", "bond_dissociation_enthalpy_kj_per_mol": 472.0}
{"substituent": "mercapto", "molecule": "NC(S)C(=O)NCC(=O)O", "product": "NC(S)C(=O)[N]CC(=O)O + [H]", "bond_dissociation_enthalpy_kj_per_mol": 469.6}
{"substituent": "ethynyl", "molecule": "C#CC(N)C(=O)NCC(=O)O", "product": "C#CC(N)C(=O)[N]CC(=O)O + [H]", "bond_dissociation_enthalpy_kj_per_mol": 472.4}
{"substituent": "isopropyl", "molecule": "CC(C)C(N)C(=O)NCC(=O)O", "product": "CC(C)C(N)C(=O)[N]CC(=O)O + [H]", "bond_dissociation_enthalpy_kj_per_mol": 462.4}
{"substituent": "acetoxy", "molecule": "CC(=O)OC(N)C(=O)NCC(=O)O", "product": "CC(=O)OC(N)C(=O)[N]CC(=O)O + [H]", "bond_dissociation_enthalpy_kj_per_mol": 466.8}
{"substituent": "2-oxopropyl", "molecule": "CC(=O)CC(N)C(=O)NCC(=O)O", "product": "CC(=O)CC(N)C(=O)[N]CC(=O)O + [H]", "bond_dissociation_enthalpy_kj_per_mol": 467.3}
{"substituent": "acetamido", "molecule": "CC(=O)NC(N)C(=O)NCC(=O)O", "product": "CC(=O)NC(N)C(=O)[N]CC(=O)O + [H]", "bond_dissociation_enthalpy_kj_per_mol": 478.0}
{"substituent": "chloro", "molecule": "NC(Cl)C(=O)NCC(=O)O", "product": "NC(Cl)C(=O)[N]CC(=O)O + [H]", "bond_dissociation_enthalpy_kj_per_mol": 466.3}
{"substituent": "acetyl", "molecule": "CC(=O)C(N)C(=O)NCC(=O)O", "product": "CC(=O)C(N)C(=O)[N]CC(=O)O + [H]", "bond_dissociation_enthalpy_kj_per_mol": 469.9}
{"substituent": "methyl", "molecule": "CC(N)C(=O)NCC(=O)O", "product": "CC(N)C(=O)[N]CC(=O)O + [H]", "bond_dissociation_enthalpy_kj_per_mol": 468.3}
{"substituent": "nitro", "molecule": "NC(C(=O)NCC(=O)O)[N+](=O)[O-]", "product": "NC(C(=O)[N]CC(=O)O)[N+](=O)[O-] + [H]", "bond_dissociation_enthalpy_kj_per_mol": 464.2}
{"substituent": "cyano", "molecule": "N#CC(N)C(=O)NCC(=O)O", "product": "N#CC(N)C(=O)[N]CC(=O)O + [H]", "bond_dissociation_enthalpy_kj_per_mol": 464.2}
{"substituent": "trifluoromethyl", "molecule": "NC(C(=O)NCC(=O)O)C(F)(F)F", "product": "NC(C(=O)[N]CC(=O)O)C(F)(F)F + [H]", "bond_dissociation_enthalpy_kj_per_mol": 469.6}
{"substituent": "chloromethyl", "molecule": "NC(CCl)C(=O)NCC(=O)O", "product": "NC(CCl)C(=O)[N]CC(=O)O + [H]", "bond_dissociation_enthalpy_kj_per_mol": 464.3}
{"substituent": "aminomethyl", "molecule": "NCC(N)C(=O)NCC(=O)O", "product": "NCC(N)C(=O)[N]CC(=O)O + [H]", "bond_dissociation_enthalpy_kj_per_mol": 468.5}

### Proton affinity

{"substituent": "hydroxy", "molecule": "NC(=O)c1cccc(NCO)c1", "product": "NC(=O)c1cccc([NH2+]CO)c1", "proton_affinity_kj_per_mol": 894.3}
{"substituent": "benzyl", "molecule": "NC(=O)c1cccc(NCCc2ccccc2)c1", "product": "NC(=O)c1cccc([NH2+]CCc2ccccc2)c1", "proton_affinity_kj_per_mol": 936.7}
{"substituent": "trifluoromethyl", "molecule": "NC(=O)c1cccc(NCC(F)(F)F)c1", "product": "NC(=O)c1cccc([NH2+]CC(F)(F)F)c1", "proton_affinity_kj_per_mol": 869.9}
{"substituent": "isopropyl", "molecule": "CC(C)CNc1cccc(C(N)=O)c1", "product": "CC(C)C[NH2+]c1cccc(C(N)=O)c1", "proton_affinity_kj_per_mol": 924.7}
{"substituent": "vinyl", "molecule": "C=CCNc1cccc(C(N)=O)c1", "product": "C=CC[NH2+]c1cccc(C(N)=O)c1", "proton_affinity_kj_per_mol": 917.2}
{"substituent": "mercapto", "molecule": "NC(=O)c1cccc(NCS)c1", "product": "NC(=O)c1cccc([NH2+]CS)c1", "proton_affinity_kj_per_mol": 893.5}
{"substituent": "carbamoyl", "molecule": "NC(=O)CNc1cccc(C(N)=O)c1", "product": "NC(=O)C[NH2+]c1cccc(C(N)=O)c1", "proton_affinity_kj_per_mol": 920.3}
{"substituent": "tert-butyl", "molecule": "CC(C)(C)CNc1cccc(C(N)=O)c1", "product": "CC(C)(C)C[NH2+]c1cccc(C(N)=O)c1", "proton_affinity_kj_per_mol": 932.3}
{"substituent": "amino", "molecule": "NCNc1cccc(C(N)=O)c1", "product": "NC[NH2+]c1cccc(C(N)=O)c1", "proton_affinity_kj_per_mol": 925.4}
{"substituent": "methylthio", "molecule": "CSCNc1cccc(C(N)=O)c1", "product": "CSC[NH2+]c1cccc(C(N)=O)c1", "proton_affinity_kj_per_mol": 895.8}
{"substituent": "acetyl", "molecule": "CC(=O)CNc1cccc(C(N)=O)c1", "product": "CC(=O)C[NH2+]c1cccc(C(N)=O)c1", "proton_affinity_kj_per_mol": 913.1}
{"substituent": "acetamido", "molecule": "CC(=O)NCNc1cccc(C(N)=O)c1", "product": "CC(=O)NC[NH2+]c1cccc(C(N)=O)c1", "proton_affinity_kj_per_mol": 930.4}
{"substituent": "formyl", "molecule": "NC(=O)c1cccc(NCC=O)c1", "product": "NC(=O)c1cccc([NH2+]CC=O)c1", "proton_affinity_kj_per_mol": 895.8}
{"substituent": "methyl", "molecule": "CCNc1cccc(C(N)=O)c1", "product": "CC[NH2+]c1cccc(C(N)=O)c1", "proton_affinity_kj_per_mol": 918.1}
{"substituent": "nitro", "molecule": "NC(=O)c1cccc(NC[N+](=O)[O-])c1", "product": "NC(=O)c1cccc([NH2+]C[N+](=O)[O-])c1", "proton_affinity_kj_per_mol": 839.7}
{"substituent": "acetoxy", "molecule": "CC(=O)OCNc1cccc(C(N)=O)c1", "product": "CC(=O)OC[NH2+]c1cccc(C(N)=O)c1", "proton_affinity_kj_per_mol": 899.3}
{"substituent": "fluoro", "molecule": "NC(=O)c1cccc(NCF)c1", "product": "NC(=O)c1cccc([NH2+]CF)c1", "proton_affinity_kj_per_mol": 859.1}
{"substituent": "ethyl", "molecule": "CCCNc1cccc(C(N)=O)c1", "product": "CCC[NH2+]c1cccc(C(N)=O)c1", "proton_affinity_kj_per_mol": 922.9}
{"substituent": "bromo", "molecule": "NC(=O)c1cccc(NCBr)c1", "product": "NC(=O)c1cccc([NH2+]CBr)c1", "proton_affinity_kj_per_mol": 862.9}
{"substituent": "carboxy", "molecule": "NC(=O)c1cccc(NCC(=O)O)c1", "product": "NC(=O)c1cccc([NH2+]CC(=O)O)c1", "proton_affinity_kj_per_mol": 899.3}
{"substituent": "chloro", "molecule": "NC(=O)c1cccc(NCCl)c1", "product": "NC(=O)c1cccc([NH2+]CCl)c1", "proton_affinity_kj_per_mol": 865.3}
{"substituent": "methylsulfonyl", "molecule": "CS(=O)(=O)CNc1cccc(C(N)=O)c1", "product": "CS(=O)(=O)C[NH2+]c1cccc(C(N)=O)c1", "proton_affinity_kj_per_mol": 872.7}
{"substituent": "cyclopropyl", "molecule": "NC(=O)c1cccc(NCC2CC2)c1", "product": "NC(=O)c1cccc([NH2+]CC2CC2)c1", "proton_affinity_kj_per_mol": 927.7}
{"substituent": "ethynyl", "molecule": "C#CCNc1cccc(C(N)=O)c1", "product": "C#CC[NH2+]c1cccc(C(N)=O)c1", "proton_affinity_kj_per_mol": 903.3}
{"substituent": "cyano", "molecule": "N#CCNc1cccc(C(N)=O)c1", "product": "N#CC[NH2+]c1cccc(C(N)=O)c1", "proton_affinity_kj_per_mol": 853.6}
{"substituent": "phenyl", "molecule": "NC(=O)c1cccc(NCc2ccccc2)c1", "product": "NC(=O)c1cccc([NH2+]Cc2ccccc2)c1", "proton_affinity_kj_per_mol": 928.0}
{"substituent": "H", "molecule": "CNc1cccc(C(N)=O)c1", "product": "C[NH2+]c1cccc(C(N)=O)c1", "proton_affinity_kj_per_mol": 906.0}
{"substituent": "aminomethyl", "molecule": "NCCNc1cccc(C(N)=O)c1", "product": "NCC[NH2+]c1cccc(C(N)=O)c1", "proton_affinity_kj_per_mol": 947.5}
{"substituent": "methoxy", "molecule": "COCNc1cccc(C(N)=O)c1", "product": "COC[NH2+]c1cccc(C(N)=O)c1", "proton_affinity_kj_per_mol": 902.1}
{"substituent": "methoxycarbonyl", "molecule": "COC(=O)CNc1cccc(C(N)=O)c1", "product": "COC(=O)C[NH2+]c1cccc(C(N)=O)c1", "proton_affinity_kj_per_mol": 912.1}
{"substituent": "dimethylamino", "molecule": "CN(C)CNc1cccc(C(N)=O)c1", "product": "CN(C)C[NH2+]c1cccc(C(N)=O)c1", "proton_affinity_kj_per_mol": 925.7}
{"substituent": "hydroxymethyl", "molecule": "NC(=O)c1cccc(NCCO)c1", "product": "NC(=O)c1cccc([NH2+]CCO)c1", "proton_affinity_kj_per_mol": 931.3}

{"substituent": "silyl", "molecule": "COCNC(=O)N[SiH3]", "product": "COCNC(=[OH+])N[SiH3]", "proton_affinity_kj_per_mol": 908.1}
{"substituent": "H", "molecule": "COCNC(N)=O", "product": "COCNC(N)=[OH+]", "proton_affinity_kj_per_mol": 906.5}
{"substituent": "aminomethyl", "molecule": "COCNC(=O)NCN", "product": "COCNC(=[OH+])NCN", "proton_affinity_kj_per_mol": 952.4}
{"substituent": "ethyl", "molecule": "CCNC(=O)NCOC", "product": "CCNC(=[OH+])NCOC", "proton_affinity_kj_per_mol": 926.0}
{"substituent": "benzyl", "molecule": "COCNC(=O)NCc1ccccc1", "product": "COCNC(=[OH+])NCc1ccccc1", "proton_affinity_kj_per_mol": 936.8}
{"substituent": "chloromethyl", "molecule": "COCNC(=O)NCCl", "product": "COCNC(=[OH+])NCCl", "proton_affinity_kj_per_mol": 897.2}
{"substituent": "cyanomethyl", "molecule": "COCNC(=O)NCC#N", "product": "COCNC(=[OH+])NCC#N", "proton_affinity_kj_per_mol": 877.2}
{"substituent": "carboxymethyl", "molecule": "COCNC(=O)NCC(=O)O", "product": "COCNC(=[OH+])NCC(=O)O", "proton_affinity_kj_per_mol": 927.2}
{"substituent": "2-oxopropyl", "molecule": "COCNC(=O)NCC(C)=O", "product": "COCNC(=[OH+])NCC(C)=O", "proton_affinity_kj_per_mol": 938.3}
{"substituent": "propargyl", "molecule": "C#CCNC(=O)NCOC", "product": "C#CCNC(=[OH+])NCOC", "proton_affinity_kj_per_mol": 923.7}